Geometry (computed, isolated molecules, Å, at the energy minimum)

41
C14H25NS
C -0.989 -3.772 0.068
H -1.723 -4.562 -0.094
C 0.951 1.308 -0.077
H -0.206 -3.934 -0.678
H -1.633 0.337 0.447
H -0.167 -5.013 1.619
C 0.587 -1.233 -0.167
C 0.808 -3.138 1.815
H -2.529 -2.559 -0.828
H 0.432 1.132 0.873
C -0.426 -3.960 1.477
H 2.448 -0.194 -0.283
C -0.835 -1.281 -0.738
H 1.108 -2.132 -0.502
C -1.680 -2.421 -0.155
H -0.711 -1.472 -1.813
H -2.098 -2.085 0.797
H 1.437 -0.013 -1.720
C -0.514 3.301 -0.328
H -2.669 -0.215 -0.843
C 0.657 4.185 0.087
C -0.019 2.030 -1.018
H -1.214 -3.727 2.197
H -0.905 0.712 -2.487
H 1.149 4.570 -0.812
H -2.025 1.809 -1.728
N 2.098 2.147 0.275
S 0.633 -1.343 1.655
H -1.098 3.020 0.556
H 0.573 2.341 -1.889
H 1.227 3.125 1.870
H 1.090 -3.301 2.856
H 1.656 -3.441 1.198
C 1.670 3.392 0.907
C 1.424 -0.037 -0.624
H 0.308 5.049 0.656
C -1.174 1.154 -1.525
H 2.555 3.993 1.117
C -1.630 0.022 -0.602
H 2.620 2.362 -0.569
H -1.187 3.847 -0.992
SMILES: C1CC[C@H]2CC[C@H]3CCCN[C@@H]3C[C@H]2SC1